## Calculated reaction enthalpies from bond strengths (gas phase, 298.15 K, bond dissociation enthalpies in kJ/mol, from a machine-learned potential, ±1.9 kJ/mol)

C=CC1CC1S + chloromethane (CCl) -> propene (C=CC) + SC1CC1Cl: ΔH 4.9 kJ/mol
  broken: C-C in C=CC1CC1S 459.0, C-Cl in chloromethane (CCl) 349.7
  formed: C-C in propene (C=CC) 423.0, C-Cl in SC1CC1Cl 380.8